**Calculated conformers of C#C[C@]1(O[C@H]2CC[C@@]3(C(C)=O)OC[C@@H]23)CCN[C@@H](B(O)O)C1 (gas phase, atoms numbered as in the SMILES, hydrogens last, machine-learned potential, ±0.1 kcal/mol)**

conformer	shape	energy above the lowest (kcal/mol)
1	C2-C3-O4-C5 52°; C3-O4-C5-C6 137°; C7-C8-C9-C10 130°; N17-C18-B19-O20 161°; C18-B19-O20-H41 177°; C2 on C3 axial; O4 on C3 equatorial; B19 on C18 equatorial; hydrogen bond O21-H···N17 2.23 Å	0.00
2	C2-C3-O4-C5 -59°; C3-O4-C5-C6 144°; C7-C8-C9-C10 107°; N17-C18-B19-O20 -20°; C18-B19-O20-H41 0°; C2 on C3 axial; O4 on C3 equatorial; B19 on C18 equatorial; hydrogen bond O20-H···N17 2.23 Å	0.24
3	C2-C3-O4-C5 -62°; C3-O4-C5-C6 143°; C7-C8-C9-C10 110°; N17-C18-B19-O20 21°; C18-B19-O20-H41 0°; C2 on C3 axial; O4 on C3 equatorial; B19 on C18 equatorial; hydrogen bond O20-H···N17 2.24 Å	2.43
4	C2-C3-O4-C5 -62°; C3-O4-C5-C6 145°; C7-C8-C9-C10 117°; N17-C18-B19-O20 -33°; C18-B19-O20-H41 -179°; C2 on C3 axial; O4 on C3 equatorial; B19 on C18 equatorial	5.32
5	C2-C3-O4-C5 47°; C3-O4-C5-C6 147°; C7-C8-C9-C10 145°; N17-C18-B19-O20 150°; C18-B19-O20-H41 177°; C2 on C3 axial; O4 on C3 equatorial; B19 on C18 equatorial	8.16